Calculated tautomeric equilibria (isolated molecules, 298.15 K, machine-learned potential, ±1.9 kJ/mol):

tautomer A: tautomer B, ΔH (A to B) (kJ/mol), ΔG (A to B) (kJ/mol), B at equilibrium (%)
- C=CN1CCOC([N+](=O)[O-])C1: C=CN1CCOC(=[N+]([O-])O)C1, 64.4, 61.9, <1
- CC(=O)C1CN(Br)CCO1: C=C(O)C1CN(Br)CCO1, 44.2, 46.1, <1
- CC(=O)C1CN(Br)CCO1: CC(O)=C1CN(Br)CCO1, 33.9, 34.4, <1